Molecules in contact, computed (isolated molecules, best geometry found, against the relaxed molecules far apart, machine-learned potential, ±0.4 kJ/mol)

pair	energy gained on contact (kJ/mol)	closest contact
C[S@@](=O)CS with Br (hydrogen bromide)	32.2	O···H 1.74 Å
O=[N+]([O-])CO with Cc1ccccc1 (toluene)	31.2	H···C 2.52 Å
C[C@@H](O)C#N with S (hydrogen sulfide)	24.2	H···S 2.47 Å

13
C[S@@](=O)CS and Br, energy gained on contact 32.2 kJ/mol
C -1.469 0.071 -0.488
S 0.068 0.902 -0.868
O 0.552 1.521 0.404
C 1.112 -0.561 -1.125
S 1.287 -1.606 0.325
H -1.829 -0.417 -1.392
H -1.308 -0.644 0.316
H -2.166 0.845 -0.177
H 0.675 -1.150 -1.930
H 2.071 -0.165 -1.451
H 1.652 -0.607 1.142
Br -0.591 0.700 3.263
H -0.055 1.113 1.981

23
O=[N+]([O-])CO and Cc1ccccc1, energy gained on contact 31.2 kJ/mol
O 1.951 1.777 1.204
N 0.739 1.760 1.355
O -0.052 2.540 0.863
C 0.208 0.609 2.201
O -1.122 0.739 2.480
H 0.783 0.654 3.120
H 0.468 -0.275 1.619
H -1.616 0.546 1.677
C 0.881 1.118 -2.062
C 0.223 -0.017 -1.331
C -1.133 0.034 -0.998
C -1.742 -1.010 -0.307
C -0.999 -2.125 0.072
C 0.351 -2.190 -0.257
C 0.952 -1.145 -0.953
H 0.166 1.638 -2.698
H 1.698 0.757 -2.683
H 1.291 1.845 -1.359
H -1.715 0.899 -1.289
H -2.798 -0.961 -0.078
H -1.470 -2.937 0.607
H 0.936 -3.054 0.024
H 2.003 -1.203 -1.207

13
C[C@@H](O)C#N and S, energy gained on contact 24.2 kJ/mol
C -0.169 -1.708 1.282
C -0.212 -0.733 0.123
O -1.059 0.333 0.480
C 1.147 -0.236 -0.196
N 2.189 0.183 -0.473
H 0.473 -2.554 1.048
H 0.208 -1.207 2.170
H -1.178 -2.063 1.477
H -0.578 -1.240 -0.775
H -1.061 0.977 -0.240
S -0.319 2.505 -2.032
H 0.934 2.200 -1.671
H -0.373 3.544 -1.192